## Computed isomers (isolated molecules, 298.15 K)

### C12H22O2Si (±1 kJ/mol)

isomer,enthalpy above the lowest of these (kJ/mol)
C=C[C@@H](CC(=O)O)C[C@H](C=C)[Si](C)(C)C,0
C=C[C@@H](CC(=O)O)C[C@@H](C=C)[Si](C)(C)C,0

### C11H17FO (±2 kJ/mol)

isomer,enthalpy above the lowest of these (kJ/mol)
F[C@@]12CCC[C@@H]1C[C@H]1COCC[C@H]12,0
F[C@@H]1CC[C@@H]2[C@@H]3CCOCC[C@H]3[C@@H]21,115